**Conformers of CC(C)(C)/C=C/CC=O (calculated, gas phase, atoms numbered as in the SMILES, hydrogens last, ±0.1 kcal/mol)**

conformer: shape, ΔE (kcal/mol)
1: C1-C2-C5-C6 119°; C5-C6-C7-C8 -110°; C6-C7-C8-O9 -115°, 0.00
2: C1-C2-C5-C6 -121°; C5-C6-C7-C8 115°; C6-C7-C8-O9 -129°, 0.42
3: C1-C2-C5-C6 -122°; C5-C6-C7-C8 23°; C6-C7-C8-O9 -119°, 0.83
4: C1-C2-C5-C6 -122°; C5-C6-C7-C8 -24°; C6-C7-C8-O9 -1°, 2.35